Calculated conformers (gas phase, atoms numbered as in the SMILES, hydrogens last, machine-learned potential, ±0.004 eV):

CC(=O)CC(=O)/C=C\Cc1ccccc1

conformer: shape, relative energy (eV)
1: C1-C2-C4-C5 -81°; C2-C4-C5-O6 94°; C4-C5-C7-C8 -162°; C7-C8-C9-C10 -108°; C8-C9-C10-C11 80°, 0.000
2: C1-C2-C4-C5 -82°; C2-C4-C5-O6 107°; C4-C5-C7-C8 169°; C7-C8-C9-C10 104°; C8-C9-C10-C11 92°, 0.016
3: C1-C2-C4-C5 -85°; C2-C4-C5-O6 95°; C4-C5-C7-C8 -166°; C7-C8-C9-C10 138°; C8-C9-C10-C11 -79°, 0.027
4: C1-C2-C4-C5 74°; C2-C4-C5-O6 -1°; C4-C5-C7-C8 162°; C7-C8-C9-C10 107°; C8-C9-C10-C11 97°, 0.033
5: C1-C2-C4-C5 -82°; C2-C4-C5-O6 100°; C4-C5-C7-C8 -173°; C7-C8-C9-C10 169°; C8-C9-C10-C11 92°, 0.035

CC(=O)CC(=O)/C=C/S(C)(=O)=O

1: C1-C2-C4-C5 -84°; C2-C4-C5-O6 94°; C4-C5-C7-C8 10°; C7-C8-S9-C10 -116°, 0.000
2: C1-C2-C4-C5 -175°; C2-C4-C5-O6 114°; C4-C5-C7-C8 179°; C7-C8-S9-C10 111°, 0.049
3: C1-C2-C4-C5 -88°; C2-C4-C5-O6 106°; C4-C5-C7-C8 -174°; C7-C8-S9-C10 -117°, 0.079

CC(=O)CC(=O)/C=C\S(C)(=O)=O

1: C1-C2-C4-C5 -174°; C2-C4-C5-O6 114°; C4-C5-C7-C8 -102°; C7-C8-S9-C10 -85°, 0.000
2: C1-C2-C4-C5 -125°; C2-C4-C5-O6 159°; C4-C5-C7-C8 106°; C7-C8-S9-C10 88°, 0.011
3: C1-C2-C4-C5 77°; C2-C4-C5-O6 2°; C4-C5-C7-C8 106°; C7-C8-S9-C10 87°, 0.032

CC(=O)CC(=O)/C=C\c1ccc(C)cc1

1: C1-C2-C4-C5 -86°; C2-C4-C5-O6 35°; C4-C5-C7-C8 47°; C7-C8-C9-C10 32°, 0.000
2: C1-C2-C4-C5 -165°; C2-C4-C5-O6 -121°; C4-C5-C7-C8 12°; C7-C8-C9-C10 64°, 0.003
3: C1-C2-C4-C5 34°; C2-C4-C5-O6 -59°; C4-C5-C7-C8 -42°; C7-C8-C9-C10 137°, 0.024
4: C1-C2-C4-C5 32°; C2-C4-C5-O6 -58°; C4-C5-C7-C8 -43°; C7-C8-C9-C10 141°, 0.024

CC(=O)CC(=O)/C=C/c1ccc(N)cc1

1: C1-C2-C4-C5 -73°; C2-C4-C5-O6 99°; C4-C5-C7-C8 7°; C7-C8-C9-C10 8°; C11-C12-N13-H25 -25°, 0.000
2: C1-C2-C4-C5 -73°; C2-C4-C5-O6 97°; C4-C5-C7-C8 6°; C7-C8-C9-C10 -175°; C11-C12-N13-H25 -25°, 0.001
3: C1-C2-C4-C5 -83°; C2-C4-C5-O6 103°; C4-C5-C7-C8 -177°; C7-C8-C9-C10 4°; C11-C12-N13-H25 158°, 0.037

CC(=O)CC(=O)/C=C\c1ccc(N)cc1

1: C1-C2-C4-C5 -82°; C2-C4-C5-O6 36°; C4-C5-C7-C8 46°; C7-C8-C9-C10 28°; C11-C12-N13-H25 -25°, 0.000
2: C1-C2-C4-C5 -85°; C2-C4-C5-O6 37°; C4-C5-C7-C8 44°; C7-C8-C9-C10 29°; C11-C12-N13-H25 23°, 0.003
3: C1-C2-C4-C5 -159°; C2-C4-C5-O6 -131°; C4-C5-C7-C8 23°; C7-C8-C9-C10 52°; C11-C12-N13-H25 26°, 0.019
4: C1-C2-C4-C5 63°; C2-C4-C5-O6 15°; C4-C5-C7-C8 55°; C7-C8-C9-C10 37°; C11-C12-N13-H25 -26°, 0.029